Conformers, computed (gas phase, atoms numbered as in the SMILES, hydrogens last, ±0.1 kcal/mol)

CC(C)(C)/C(=C\c1ccco1)C1CC1:

conformer: shape, energy above the lowest (kcal/mol)
1: C1-C2-C5-C6 174°; C5-C6-C7-C8 -174°; C2-C5-C12-C13 -154°, 0.00
2: C1-C2-C5-C6 -86°; C5-C6-C7-C8 -134°; C2-C5-C12-C13 -83°, 0.07
3: C1-C2-C5-C6 -177°; C5-C6-C7-C8 -1°; C2-C5-C12-C13 83°, 0.55
4: C1-C2-C5-C6 36°; C5-C6-C7-C8 -125°; C2-C5-C12-C13 89°, 0.80
5: C1-C2-C5-C6 -158°; C5-C6-C7-C8 -75°; C2-C5-C12-C13 153°, 0.88

CC(C)(C)/C=C(/C1CC1)C(F)(F)F:

1: C1-C2-C5-C6 -42°; C5-C6-C7-C8 -31°; C5-C6-C10-F11 -157°, 0.00
2: C1-C2-C5-C6 -159°; C5-C6-C7-C8 25°; C5-C6-C10-F11 -46°, 0.66
3: C1-C2-C5-C6 -82°; C5-C6-C7-C8 -136°; C5-C6-C10-F11 155°, 2.52

CC(C)(C)/C=C(/CN)C1CC1:

1: C1-C2-C5-C6 -29°; C5-C6-C7-N8 -119°; C6-C7-N8-H24 56°; C5-C6-C9-C10 -147°, 0.00
2: C1-C2-C5-C6 -35°; C5-C6-C7-N8 101°; C6-C7-N8-H24 -64°; C5-C6-C9-C10 -160°, 0.39
3: C1-C2-C5-C6 -153°; C5-C6-C7-N8 -4°; C6-C7-N8-H24 62°; C5-C6-C9-C10 -145°, 0.92
4: C1-C2-C5-C6 -152°; C5-C6-C7-N8 -7°; C6-C7-N8-H24 -66°; C5-C6-C9-C10 -73°, 1.07
5: C1-C2-C5-C6 -5°; C5-C6-C7-N8 104°; C6-C7-N8-H24 65°; C5-C6-C9-C10 -178°, 1.61

CC(C)(C)/C=C(/c1ccco1)C1CC1:

1: C1-C2-C5-C6 -148°; C5-C6-C7-C8 -169°; C5-C6-C12-C13 -62°, 0.00
2: C1-C2-C5-C6 -58°; C5-C6-C7-C8 48°; C5-C6-C12-C13 -155°, 0.65
3: C1-C2-C5-C6 -32°; C5-C6-C7-C8 40°; C5-C6-C12-C13 -75°, 1.22
4: C1-C2-C5-C6 -24°; C5-C6-C7-C8 -27°; C5-C6-C12-C13 -50°, 2.68

CC(C)(C)/C=C(\c1ccco1)C1CC1:

1: C1-C2-C5-C6 -159°; C5-C6-C7-C8 149°; C5-C6-C12-C13 -96°, 0.00
2: C1-C2-C5-C6 156°; C5-C6-C7-C8 -129°; C5-C6-C12-C13 -29°, 1.04
3: C1-C2-C5-C6 41°; C5-C6-C7-C8 76°; C5-C6-C12-C13 -99°, 1.37
4: C1-C2-C5-C6 1°; C5-C6-C7-C8 -99°; C5-C6-C12-C13 -29°, 1.59

CC(C)(C)/C=C(/c1cccs1)C1CC1:

1: C1-C2-C5-C6 -63°; C5-C6-C7-C8 -109°; C5-C6-C12-C13 -138°, 0.00
2: C1-C2-C5-C6 -154°; C5-C6-C7-C8 -150°; C5-C6-C12-C13 -73°, 0.14
3: C1-C2-C5-C6 -34°; C5-C6-C7-C8 41°; C5-C6-C12-C13 -76°, 0.57